Calculated tautomeric equilibria (gas phase, 298.15 K, from a machine-learned potential, ±0.5 kcal/mol)

tautomer A,tautomer B,ΔH (A to B) (kcal/mol),ΔG (A to B) (kcal/mol)
C=C(O)c1ccccc1C(C)(C)C,CC(=O)c1ccccc1C(C)(C)C,-11.9,-12.2
C=C(O)c1ccccc1C(C)C,CC(=O)c1ccccc1C(C)C,-11.2,-11.4
C=C(O)c1ccccc1C(F)(F)F,CC(=O)c1ccccc1C(F)(F)F,-10.4,-10.9
C=C(O)c1ccccc1C(=N)O,CC(=O)c1ccccc1C(N)=O,-22.7,-23.3
C=C(O)c1ccccc1C(N)=O,CC(=O)c1ccccc1C(N)=O,-8.8,-9.5
CC(=O)c1ccccc1C(=N)O,CC(=O)c1ccccc1C(N)=O,-11.9,-12.5
C=C(O)c1ccccc1C1CC1,CC(=O)c1ccccc1C1CC1,-11.4,-11.6
C=C(O)c1ccccc1Cc1ccccc1,CC(=O)c1ccccc1Cc1ccccc1,-11.2,-11.7